# Torsional energies of CC#CC[N+](=O)[O-], calculated (gas phase, the rest relaxed at each angle, atoms numbered as in the SMILES, hydrogens last, ±0.1 kcal/mol)

| C3-C4-N5-O6 angle (degrees) | torsional energy (kcal/mol) |
| --- | --- |
| 0 | 0.0 |
| 30 | 0.1 |
| 60 | 0.3 |
| 90 | 0.3 |
| 120 | 0.3 |
| 150 | 0.1 |
| 180 | 0.0 |
| 210 | 0.1 |
| 240 | 0.3 |
| 270 | 0.3 |
| 300 | 0.3 |
| 330 | 0.1 |